A relaxed molecule, computed positions (Å). Atoms in no particular order

Positions:
H1 -0.10 -1.34 0.38
H2 -2.49 1.06 3.37
H3 0.75 -3.55 -0.92
H4 1.27 1.30 -0.32
S5 1.73 -1.42 -1.09
C6 -1.92 1.45 2.55
O7 2.13 -0.59 -2.19
N8 -0.67 -0.41 -1.39
H9 1.57 0.33 1.13
C10 0.31 -0.63 -0.34
O11 2.66 -1.74 -0.05
C12 1.08 -2.93 -1.74
H13 -2.69 3.39 1.96
C14 -1.99 2.59 1.83
H15 -0.29 0.25 -2.06
C16 -0.94 2.51 0.85
H17 -0.68 3.23 0.10
O18 -0.91 0.66 2.10
C19 -0.31 1.32 1.07
H20 0.27 -2.70 -2.42
H21 1.91 -3.40 -2.26
H22 -1.50 0.00 -0.99
C23 0.81 0.62 0.40

Bonds of each atom but hydrogen, with their lengths:
S5: O7 1.43, C10 1.79, O11 1.43, C12 1.77
C6: H2 1.07, C14 1.35, O18 1.36
O7: S5 1.43
N8: C10 1.45, H15 1.01, H22 1.01
C10: H1 1.09, S5 1.79, N8 1.45, C23 1.54
O11: S5 1.43
C12: H3 1.08, S5 1.77, H20 1.08, H21 1.09
C14: C6 1.35, H13 1.07, C16 1.44
C16: C14 1.44, H17 1.07, C19 1.36
O18: C6 1.36, C19 1.36
C19: C16 1.36, O18 1.36, C23 1.48
C23: H4 1.09, H9 1.09, C10 1.54, C19 1.48

Double bonds: S5=O7, S5=O11
Aromatic bonds: C6:C14, C6:O18, C14:C16, C16:C19, O18:C19

C10 [C@H]: H1, N8, C23 anticlockwise seen from S5

SMILES: CS(=O)(=O)[C@H](N)Cc1ccco1

Atoms in the order of the SMILES: C12, S5, O7, O11, C10, N8, C23, C19, C16, C14, C6, O18